## Geometry, calculated (isolated molecules, Å, at the energy minimum)

### C=CC[C@H]1CCC=C1C=C, C10H14

24
C=CC[C@H]1CCC=C1C=C
C 1.9614 1.5854 -2.2851
C 0.7261 1.4267 -1.8119
C 0.3936 1.0718 -0.3982
C -0.3709 -0.2597 -0.2940
C 0.5203 -1.4708 -0.6232
C 1.0659 -1.9513 0.7338
C 0.0327 -1.4436 1.6984
C -0.7803 -0.5334 1.1376
C -1.8709 0.1439 1.8185
C -2.6984 1.0285 1.2474
H 2.8244 1.4751 -1.6409
H 2.1424 1.8344 -3.3208
H -0.1152 1.5426 -2.4887
H 1.3104 1.0028 0.1929
H -0.2141 1.8634 0.0465
H -1.2380 -0.2148 -0.9581
H 1.3030 -1.2211 -1.3380
H -0.0914 -2.2603 -1.0597
H 1.1865 -3.0336 0.7733
H 2.0458 -1.5176 0.9567
H -0.0264 -1.7555 2.7329
H -2.0113 -0.1108 2.8634
H -2.5979 1.3100 0.2080
H -3.4976 1.4880 1.8094

Rotational constants (GHz): 1.794, 1.020, 0.713

### C=CC[C@H]1CCC=C1C=O, C9H12O

22
C=CC[C@H]1CCC=C1C=O
C 2.2945 -2.2374 0.5646
C 0.9733 -2.1197 0.4395
C 0.2877 -1.1358 -0.4526
C -0.5841 -0.1449 0.3360
C 0.2411 0.8581 1.1673
C 0.3644 2.1211 0.2918
C -0.8039 1.9959 -0.6417
C -1.3331 0.7642 -0.6045
C -2.4589 0.3412 -1.4356
O -2.9149 -0.7837 -1.4347
H 2.9680 -1.6093 -0.0046
H 2.7368 -2.9677 1.2265
H 0.3272 -2.7673 1.0239
H 1.0300 -0.5812 -1.0335
H -0.3548 -1.6668 -1.1582
H -1.2736 -0.7174 0.9586
H 1.2059 0.4477 1.4603
H -0.3034 1.1086 2.0774
H 1.2959 2.1365 -0.2812
H 0.3411 3.0420 0.8737
H -1.1498 2.7914 -1.2891
H -2.8897 1.1246 -2.0839

Rotational constants (GHz): 1.803, 1.018, 0.710

### C=CC[C@H]1CCC=C1NC(C)=O, C10H15NO

27
C=CC[C@H]1CCC=C1NC(C)=O
C 0.6648 -0.5772 2.6948
C -0.5875 -0.8587 2.3292
C -1.0553 -1.3388 0.9844
C -0.0540 -1.3017 -0.1681
C -0.5085 -2.1682 -1.3531
C 0.0422 -1.4760 -2.6072
C 0.1719 -0.0423 -2.1702
C 0.1218 0.0481 -0.8341
N 0.2476 1.1814 -0.0271
C 0.4418 2.4649 -0.4601
C 0.5436 3.4937 0.6412
O 0.5332 2.7673 -1.6337
H 1.5005 -0.6576 2.0128
H 0.8851 -0.2645 3.7051
H -1.3681 -0.7626 3.0767
H -1.9443 -0.7707 0.6934
H -1.4006 -2.3703 1.1096
H 0.9194 -1.6546 0.1910
H -1.6000 -2.1521 -1.3887
H -0.1925 -3.2055 -1.2517
H -0.6151 -1.5984 -3.4677
H 1.0173 -1.8822 -2.8922
H 0.3353 0.7894 -2.8331
H 0.1764 1.0345 0.9653
H -0.1906 4.2730 0.4529
H 0.3853 3.0796 1.6348
H 1.5303 3.9493 0.5959

Rotational constants (GHz): 1.065, 0.812, 0.491

### C=CC[C@H]1CCC=C1[SiH3], C8H14Si

23
C=CC[C@H]1CCC=C1[SiH3]
C 1.7465 0.0541 -2.9641
C 1.1798 0.8237 -2.0364
C 1.1222 0.4976 -0.5779
C -0.3154 0.3746 -0.0704
C -1.1021 -0.7732 -0.7293
C -2.0730 -1.2733 0.3496
C -1.3956 -0.8423 1.6233
C -0.4259 0.0611 1.4140
Si 0.5703 0.8533 2.7588
H 1.7487 0.3364 -4.0069
H 2.2278 -0.8783 -2.6991
H 0.7036 1.7514 -2.3391
H 1.6542 -0.4372 -0.3845
H 1.6344 1.2830 -0.0124
H -0.8201 1.3312 -0.2567
H -0.3985 -1.5700 -0.9811
H -1.5980 -0.4731 -1.6503
H -2.2431 -2.3487 0.3023
H -3.0522 -0.7927 0.2677
H -1.6988 -1.2016 2.5984
H 0.4672 2.3268 2.6820
H 0.0662 0.3935 4.0679
H 2.0017 0.5038 2.6442

Rotational constants (GHz): 1.876, 0.923, 0.654

### C=CC[C@H]1CCC=C1c1ccccc1, C14H16

30
C=CC[C@H]1CCC=C1c1ccccc1
C -0.1361 -4.0914 0.8803
C -0.2350 -3.0826 0.0154
C 0.2349 -1.6882 0.2773
C -0.9101 -0.6619 0.2471
C -1.8616 -0.7919 1.4494
C -1.3594 0.2326 2.4813
C -0.5984 1.2118 1.6342
C -0.3569 0.7414 0.4015
C 0.4084 1.4166 -0.6577
C 0.2473 1.0574 -1.9993
C 0.9533 1.7087 -3.0055
C 1.8431 2.7271 -2.6890
C 2.0234 3.0874 -1.3560
C 1.3185 2.4370 -0.3542
H -0.4968 -5.0809 0.6395
H 0.3185 -3.9500 1.8526
H -0.6979 -3.2608 -0.9505
H 0.7297 -1.6380 1.2507
H 0.9768 -1.4043 -0.4744
H -1.4566 -0.7847 -0.6910
H -2.8712 -0.5210 1.1407
H -1.8947 -1.8098 1.8352
H -2.1765 0.6980 3.0327
H -0.6999 -0.2240 3.2256
H -0.2705 2.1746 2.0016
H -0.4438 0.2693 -2.2640
H 0.8068 1.4177 -4.0362
H 2.3968 3.2305 -3.4686
H 2.7231 3.8699 -1.0972
H 1.4849 2.7097 0.6788

Rotational constants (GHz): 1.206, 0.420, 0.343